# Bonds broken and formed, computed (gas phase, 298.15 K, bond dissociation enthalpies in kcal/mol, ±0.4 kcal/mol)

NCN=CCBr + hydrogen fluoride, F → NCN=CF + bromomethane, CBr; broken C-C in NCN=CCBr 89.1, F-H in hydrogen fluoride, F 136.3; formed C-F in NCN=CF 118.3, C-H in bromomethane, CBr 100.6; ΔH 225.4 - 218.9 = 6.5 kcal/mol